## Computed bond dissociation enthalpies (isolated molecules, 298.15 K, from a machine-learned potential, ±2 kJ/mol)

### CC(=O)ONc1nccnn1

bond	radicals formed	bond dissociation enthalpy (kJ/mol)
C-C	methyl radical ([CH3]) + O=[C]ONc1nccnn1	404
C-O	acetyl radical (C[C]=O) + [O]Nc1nccnn1	289
N-O	CC([O])=O + [NH]c1nccnn1	214
C-N	CC(=O)O[NH] + [c]1nccnn1	385
C-H	[CH2]C(=O)ONc1nccnn1 + hydrogen atom ([H])	415
N-H	CC(=O)O[N]c1nccnn1 + hydrogen atom ([H])	380
C-H	CC(=O)ONc1n[c]cnn1 + hydrogen atom ([H])	443
C-H	CC(=O)ONc1nc[c]nn1 + hydrogen atom ([H])	462

### CC(=O)CNC(=O)c1ccccc1

bond	radicals formed	bond dissociation enthalpy (kJ/mol)
C-C	methyl radical ([CH3]) + O=[C]CNC(=O)c1ccccc1	366
C-C	acetyl radical (C[C]=O) + [CH2]NC(=O)c1ccccc1	328
C-N	[CH2]C(C)=O + [NH]C(=O)c1ccccc1	378
C-N	CC(=O)C[NH] + O=[C]c1ccccc1	408
C-C	CC(=O)CN[C]=O + phenyl radical ([c]1ccccc1)	427
C-H	[CH2]C(=O)CNC(=O)c1ccccc1 + hydrogen atom ([H])	403
C-H	CC(=O)[CH]NC(=O)c1ccccc1 + hydrogen atom ([H])	340
N-H	CC(=O)C[N]C(=O)c1ccccc1 + hydrogen atom ([H])	453
C-H	CC(=O)CNC(=O)c1[c]cccc1 + hydrogen atom ([H])	465
C-H	CC(=O)CNC(=O)c1c[c]ccc1 + hydrogen atom ([H])	472
C-H	CC(=O)CNC(=O)c1cc[c]cc1 + hydrogen atom ([H])	472

### SC1CNCCO1

bond	radicals formed	bond dissociation enthalpy (kJ/mol)
C-S	sulfanyl radical ([SH]) + [CH]1CNCCO1	310
S-H	[S]C1CNCCO1 + hydrogen atom ([H])	369
C-H	S[C]1CNCCO1 + hydrogen atom ([H])	394
C-H	SC1[CH]NCCO1 + hydrogen atom ([H])	384
N-H	SC1C[N]CCO1 + hydrogen atom ([H])	401
C-H	SC1CN[CH]CO1 + hydrogen atom ([H])	391
C-H	SC1CNC[CH]O1 + hydrogen atom ([H])	414

### C=Cc1cc(SC)cc(C(C)=O)c1

bond	radicals formed	bond dissociation enthalpy (kJ/mol)
C-C	vinyl radical ([CH]=C) + CSc1c[c]cc(C(C)=O)c1	486
C-S	C=Cc1c[c]cc(C(C)=O)c1 + C[S]	364
C-S	C=Cc1cc([S])cc(C(C)=O)c1 + methyl radical ([CH3])	285
C-C	C=Cc1c[c]cc(SC)c1 + acetyl radical (C[C]=O)	411
C-C	C=Cc1cc([C]=O)cc(SC)c1 + methyl radical ([CH3])	356
C-H	[CH]=Cc1cc(SC)cc(C(C)=O)c1 + hydrogen atom ([H])	469
C-H	C=[C]c1cc(SC)cc(C(C)=O)c1 + hydrogen atom ([H])	434
C-H	C=Cc1[c]c(SC)cc(C(C)=O)c1 + hydrogen atom ([H])	473
C-H	[CH2]Sc1cc(C=C)cc(C(C)=O)c1 + hydrogen atom ([H])	395
C-H	C=Cc1cc(SC)[c]c(C(C)=O)c1 + hydrogen atom ([H])	474
C-H	[CH2]C(=O)c1cc(C=C)cc(SC)c1 + hydrogen atom ([H])	404
C-H	C=Cc1[c]c(C(C)=O)cc(SC)c1 + hydrogen atom ([H])	469

### C=CC1CCC(C#N)C1

bond	radicals formed	bond dissociation enthalpy (kJ/mol)
C-C	vinyl radical ([CH]=C) + N#CC1C[CH]CC1	407
C-C	C=CC1C[CH]CC1 + [C]#N	492
C-H	[CH]=CC1CCC(C#N)C1 + hydrogen atom ([H])	466
C-H	C=[C]C1CCC(C#N)C1 + hydrogen atom ([H])	452
C-H	C=C[C]1CCC(C#N)C1 + hydrogen atom ([H])	341
C-H	C=CC1[CH]CC(C#N)C1 + hydrogen atom ([H])	406
C-H	C=CC1C[CH]C(C#N)C1 + hydrogen atom ([H])	409
C-H	C=CC1CC[C](C#N)C1 + hydrogen atom ([H])	367
C-H	C=CC1[CH]C(C#N)CC1 + hydrogen atom ([H])	410

### NCc1ncnc2nccnc12

bond	radicals formed	bond dissociation enthalpy (kJ/mol)
C-N	amino radical ([NH2]) + [CH2]c1ncnc2nccnc12	313
C-C	[CH2]N + [c]1ncnc2nccnc12	391
N-H	[NH]Cc1ncnc2nccnc12 + hydrogen atom ([H])	420
C-H	N[CH]c1ncnc2nccnc12 + hydrogen atom ([H])	297
C-H	NCc1n[c]nc2nccnc12 + hydrogen atom ([H])	455
C-H	NCc1ncnc2n[c]cnc12 + hydrogen atom ([H])	443
C-H	NCc1ncnc2nc[c]nc12 + hydrogen atom ([H])	449

### C#Cc1cc(C2CC2)cc(F)n1

bond	radicals formed	bond dissociation enthalpy (kJ/mol)
C-C	[C]#C + Fc1cc(C2CC2)c[c]n1	562
C-C	C#Cc1c[c]cc(F)n1 + [CH]1CC1	480
C-F	C#Cc1cc(C2CC2)c[c]n1 + fluorine atom ([F])	528
C-H	[C]#Cc1cc(C2CC2)cc(F)n1 + hydrogen atom ([H])	554
C-H	C#Cc1[c]c(C2CC2)cc(F)n1 + hydrogen atom ([H])	480
C-H	C#Cc1cc([C]2CC2)cc(F)n1 + hydrogen atom ([H])	415
C-H	C#Cc1cc(C2[CH]C2)cc(F)n1 + hydrogen atom ([H])	455
C-H	C#Cc1cc(C2CC2)[c]c(F)n1 + hydrogen atom ([H])	481

### CC(=O)NC1CCC=C1CC#N

bond	radicals formed	bond dissociation enthalpy (kJ/mol)
C-C	methyl radical ([CH3]) + N#CCC1=CCCC1N[C]=O	377
C-N	acetyl radical (C[C]=O) + N#CCC1=CCCC1[NH]	409
C-N	CC([NH])=O + N#CCC1=CCC[CH]1	352
C-C	CC(=O)NC1[C]=CCC1 + [CH2]C#N	423
C-C	[CH2]C1=CCCC1NC(C)=O + [C]#N	452
C-H	[CH2]C(=O)NC1CCC=C1CC#N + hydrogen atom ([H])	415
N-H	CC(=O)[N]C1CCC=C1CC#N + hydrogen atom ([H])	453
C-H	CC(=O)N[C]1CCC=C1CC#N + hydrogen atom ([H])	350
C-H	CC(=O)NC1[CH]CC=C1CC#N + hydrogen atom ([H])	409
C-H	CC(=O)NC1C[CH]C=C1CC#N + hydrogen atom ([H])	358
C-H	CC(=O)NC1CC[C]=C1CC#N + hydrogen atom ([H])	476
C-H	CC(=O)NC1CCC=C1[CH]C#N + hydrogen atom ([H])	348